## Calculated effects of one substituent (isolated molecules, 298.15 K, ±2 kJ/mol)

### Bond dissociation enthalpy

| substituent | molecule | product | bond dissociation enthalpy (kJ/mol) |
| --- | --- | --- | --- |
| H | CC(C#N)C#N | C[CH]C#N + [C]#N | 436 |
| fluoromethyl | N#CC(C#N)CCF | [C]#N + N#C[CH]CCF | 440 |
| 4-(trifluoromethyl)phenyl | N#CC(C#N)Cc1ccc(C(F)(F)F)cc1 | [C]#N + N#C[CH]Cc1ccc(C(F)(F)F)cc1 | 440 |
| acetoxy | CC(=O)OCC(C#N)C#N | CC(=O)OC[CH]C#N + [C]#N | 441 |
| carboxymethyl | N#CC(C#N)CCC(=O)O | [C]#N + N#C[CH]CCC(=O)O | 443 |
| allyl | C=CCCC(C#N)C#N | C=CCC[CH]C#N + [C]#N | 444 |

| substituent | molecule | product | bond dissociation enthalpy (kJ/mol) |
| --- | --- | --- | --- |
| hydroxymethyl | NC(=O)CC(N)CCO | NC(=O)[CH]C(N)CCO + [H] | 398 |
| aminomethyl | NCCC(N)CC(N)=O | NCCC(N)[CH]C(N)=O + [H] | 401 |
| tert-butyl | CC(C)(C)CC(N)CC(N)=O | CC(C)(C)CC(N)[CH]C(N)=O + [H] | 402 |
| hydroxy | NC(=O)CC(N)CO | NC(=O)[CH]C(N)CO + [H] | 402 |
| carbamoyl | NC(=O)CC(N)CC(N)=O | NC(=O)[CH]C(N)CC(N)=O + [H] | 402 |
| phenyl | NC(=O)CC(N)Cc1ccccc1 | NC(=O)[CH]C(N)Cc1ccccc1 + [H] | 402 |
| H | CC(N)CC(N)=O | CC(N)[CH]C(N)=O + [H] | 402 |
| mercapto | NC(=O)CC(N)CS | NC(=O)[CH]C(N)CS + [H] | 402 |
| cyano | N#CCC(N)CC(N)=O | N#CCC(N)[CH]C(N)=O + [H] | 403 |
| ethyl | CCCC(N)CC(N)=O | CCCC(N)[CH]C(N)=O + [H] | 403 |
| cyclopropyl | NC(=O)CC(N)CC1CC1 | NC(=O)[CH]C(N)CC1CC1 + [H] | 404 |
| ethynyl | C#CCC(N)CC(N)=O | C#CCC(N)[CH]C(N)=O + [H] | 404 |
| carboxy | NC(=O)CC(N)CC(=O)O | NC(=O)[CH]C(N)CC(=O)O + [H] | 404 |
| fluoro | NC(=O)CC(N)CF | NC(=O)[CH]C(N)CF + [H] | 404 |
| chloro | NC(=O)CC(N)CCl | NC(=O)[CH]C(N)CCl + [H] | 404 |
| benzyl | NC(=O)CC(N)CCc1ccccc1 | NC(=O)[CH]C(N)CCc1ccccc1 + [H] | 405 |
| dimethylamino | CN(C)CC(N)CC(N)=O | CN(C)CC(N)[CH]C(N)=O + [H] | 406 |
| methylsulfonyl | CS(=O)(=O)CC(N)CC(N)=O | CS(=O)(=O)CC(N)[CH]C(N)=O + [H] | 407 |
| acetamido | CC(=O)NCC(N)CC(N)=O | CC(=O)NCC(N)[CH]C(N)=O + [H] | 407 |
| vinyl | C=CCC(N)CC(N)=O | C=CCC(N)[CH]C(N)=O + [H] | 409 |

### Proton affinity

| substituent | molecule | product | proton affinity (kJ/mol) |
| --- | --- | --- | --- |
| cyano | CC(C)c1cnc(C#N)cn1 | CC(C)c1c[nH+]c(C#N)cn1 | 846 |
| nitro | CC(C)c1cnc([N+](=O)[O-])cn1 | CC(C)c1c[nH+]c([N+](=O)[O-])cn1 | 846 |
| fluoro | CC(C)c1cnc(F)cn1 | CC(C)c1c[nH+]c(F)cn1 | 855 |
| chloro | CC(C)c1cnc(Cl)cn1 | CC(C)c1c[nH+]c(Cl)cn1 | 875 |
| methylsulfonyl | CC(C)c1cnc(S(C)(=O)=O)cn1 | CC(C)c1c[nH+]c(S(C)(=O)=O)cn1 | 877 |
| bromo | CC(C)c1cnc(Br)cn1 | CC(C)c1c[nH+]c(Br)cn1 | 879 |
| carboxy | CC(C)c1cnc(C(=O)O)cn1 | CC(C)c1c[nH+]c(C(=O)O)cn1 | 891 |
| mercapto | CC(C)c1cnc(S)cn1 | CC(C)c1c[nH+]c(S)cn1 | 895 |
| ethynyl | C#Cc1cnc(C(C)C)cn1 | C#Cc1cnc(C(C)C)c[nH+]1 | 904 |
| acetyl | CC(=O)c1cnc(C(C)C)cn1 | CC(=O)c1cnc(C(C)C)c[nH+]1 | 905 |
| vinyl | C=Cc1cnc(C(C)C)cn1 | C=Cc1cnc(C(C)C)c[nH+]1 | 915 |
| acetoxy | CC(=O)Oc1cnc(C(C)C)cn1 | CC(=O)Oc1cnc(C(C)C)c[nH+]1 | 915 |
| methoxycarbonyl | COC(=O)c1cnc(C(C)C)cn1 | COC(=O)c1cnc(C(C)C)c[nH+]1 | 916 |
| cyclopropyl | CC(C)c1cnc(C2CC2)cn1 | CC(C)c1c[nH+]c(C2CC2)cn1 | 921 |
| ethyl | CCc1cnc(C(C)C)cn1 | CCc1cnc(C(C)C)c[nH+]1 | 922 |
| hydroxymethyl | CC(C)c1cnc(CO)cn1 | CC(C)c1c[nH+]c(CO)cn1 | 927 |
| tert-butyl | CC(C)c1cnc(C(C)(C)C)cn1 | CC(C)c1c[nH+]c(C(C)(C)C)cn1 | 933 |
| benzyl | CC(C)c1cnc(Cc2ccccc2)cn1 | CC(C)c1c[nH+]c(Cc2ccccc2)cn1 | 943 |
| dimethylamino | CC(C)c1cnc(N(C)C)cn1 | CC(C)c1c[nH+]c(N(C)C)cn1 | 949 |
| aminomethyl | CC(C)c1cnc(CN)cn1 | CC(C)c1c[nH+]c(CN)cn1 | 954 |